# Electron affinities of radicals (computed, gas phase, 298.15 K, ±2 kJ/mol)

radical: anion; electron affinity (kJ/mol)
COc1ccc2cc([NH])oc2c1: COc1ccc2cc([NH-])oc2c1; 161.3
C[Si](C)(C)[C](N)C(=O)NCOC(F)(F)F: C[Si](C)(C)[C-](N)C(=O)NCOC(F)(F)F; 174.3
[CH2]S(=O)C(=O)CC: [CH2-]S(=O)C(=O)CC; 199.8
C[CH]C(=O)S(C)=O: C[CH-]C(=O)S(C)=O; 240.0
CC(C)c1ccnn1P(C)CCC[O]: CC(C)c1ccnn1P(C)CCC[O-]; 240.6
[CH2]S(=O)(=O)c1cc(C(=O)OC)cc(C(=O)OC)n1: [CH2-]S(=O)(=O)c1cc(C(=O)OC)cc(C(=O)OC)n1; 251.9
C[Si](C)(C)C(N)C(=O)[N]COC(F)(F)F: C[Si](C)(C)C(N)C(=O)[N-]COC(F)(F)F; 344.5